Calculated positions (Å) and forces (eV/Å, ±0.009), distorted molecules. Atoms in the order of the SMILES, hydrogens last

# C=C(C)CC(=S)OCC=O

Energy above the relaxed shape: 2.776 eV

{"atoms": ["C", "C", "C", "C", "C", "S", "O", "C", "C", "O", "H", "H", "H", "H", "H", "H", "H", "H", "H", "H"],
 "positions": [[-0.684, 2.589, -0.666], [0.241, 1.69, 0.018], [0.032, 1.645, 1.488], [1.143, 0.855, -0.619], [1.092, -0.592, -0.419], [1.99, -1.554, 0.479], [-0.072, -1.021, -0.954], [-0.452, -2.369, -0.866], [-1.117, -2.578, 0.492], [-1.335, -1.653, 1.35], [-1.314, 3.042, -0.262], [-0.571, 2.561, -1.794], [0.975, 1.754, 1.953], [-0.68, 2.299, 1.842], [-0.34, 0.612, 1.747], [1.236, 1.009, -1.69], [2.207, 1.11, -0.262], [-1.299, -2.541, -1.519], [0.4, -3.123, -0.966], [-1.334, -3.542, 0.796]],
 "forces": [[13.402, -10.589, -6.722], [-7.304, 5.578, -0.122], [0.771, -3.464, -0.701], [5.934, -0.443, -1.643], [-2.511, -1.078, 0.543], [1.381, -0.494, 0.555], [-0.006, -0.011, -1.342], [0.119, -0.551, 1.821], [0.6, 4.883, 3.062], [0.676, -2.999, -3.382], [-9.459, 7.108, 6.342], [-0.469, 0.369, 1.473], [0.907, 0.262, 0.946], [-1.285, 1.669, 0.583], [0.427, 0.826, -0.091], [-0.46, 0.212, -0.288], [-1.228, -0.129, -0.275], [0.305, 0.039, -0.887], [-1.128, 1.105, -0.137], [-0.672, -2.293, 0.264]]}

# C=CC[C@H]1CC[C@H]1CO

Energy above the relaxed shape: 0.220 eV

{"atoms": ["C", "C", "C", "C", "C", "C", "C", "C", "O", "H", "H", "H", "H", "H", "H", "H", "H", "H", "H", "H", "H", "H", "H"],
 "positions": [[-1.971, -1.666, 0.757], [-2.276, -0.419, 0.476], [-1.42, 0.528, -0.31], [-0.108, -0.046, -0.844], [0.792, 0.868, -1.679], [2.034, 0.206, -1.047], [1.091, -0.339, 0.071], [1.19, 0.499, 1.344], [0.431, -0.004, 2.383], [-2.624, -2.227, 1.358], [-1.055, -2.121, 0.454], [-3.192, -0.008, 0.857], [-2.001, 0.932, -1.176], [-1.142, 1.433, 0.315], [-0.34, -0.954, -1.475], [0.708, 0.837, -2.778], [0.691, 1.938, -1.365], [2.868, 0.809, -0.723], [2.391, -0.583, -1.698], [1.264, -1.387, 0.333], [0.964, 1.521, 1.144], [2.196, 0.448, 1.683], [-0.44, -0.201, 2.043]],
 "forces": [[0.455, -0.22, 0.015], [0.252, 1.221, -0.405], [0.542, 1.003, -0.183], [-0.913, -0.959, -1.019], [0.13, 1.516, -0.359], [-0.727, -0.347, 0.081], [0.824, -0.148, 0.255], [0.22, -0.944, -1.01], [-0.675, -0.294, 0.904], [-0.688, -0.793, 0.594], [0.378, -0.221, -0.227], [-0.367, 0.12, 0.095], [0.343, -0.231, 0.609], [-0.546, -0.829, -0.509], [0.213, 0.71, 0.719], [-0.059, -0.043, 0.471], [0.056, -0.785, -0.198], [0.143, 0.302, 0.012], [0.151, -0.196, 0.055], [-0.143, 0.123, 0.077], [-0.254, 1.048, -0.257], [0.998, 0.083, 0.22], [-0.336, -0.114, 0.064]]}

# CSc1cccc(CC(C)=O)c1

Energy above the relaxed shape: 1.009 eV

{"atoms": ["C", "S", "C", "C", "C", "C", "C", "C", "C", "C", "O", "C", "H", "H", "H", "H", "H", "H", "H", "H", "H", "H", "H", "H"],
 "positions": [[3.214, -1.575, -0.122], [2.545, -1.371, -1.776], [0.901, -0.838, -1.463], [0.117, -0.536, -2.584], [-1.188, -0.105, -2.422], [-1.733, 0.036, -1.147], [-0.966, -0.266, -0.03], [-1.526, 0.087, 1.258], [-0.703, 0.96, 2.102], [-0.999, 2.392, 1.746], [0.155, 0.653, 2.899], [0.353, -0.702, -0.191], [2.688, -2.353, 0.426], [3.185, -0.64, 0.432], [4.25, -1.876, -0.26], [0.538, -0.643, -3.576], [-1.785, 0.125, -3.293], [-2.754, 0.373, -1.025], [-2.558, 0.196, 1.323], [-1.423, -1.028, 1.93], [-1.004, 2.514, 0.663], [-0.264, 3.05, 2.198], [-1.995, 2.653, 2.107], [0.936, -0.921, 0.692]],
 "forces": [[0.013, -0.004, -0.008], [0.004, -0.005, 0.007], [-0.1, -0.048, 0.065], [0.001, 0.005, -0.06], [-0.086, -0.113, -0.052], [0.129, -0.162, -0.47], [0.128, 0.905, -1.721], [1.57, -6.656, 4.079], [0.377, 2.142, -0.24], [0.287, 0.512, 0.442], [-0.376, -0.476, -0.236], [0.024, -0.024, 0.134], [-0.005, -0.007, 0.001], [0.005, 0.009, 0.008], [-0.018, 0.004, -0.003], [0.0, 0.02, 0.021], [0.006, -0.003, -0.012], [0.052, 0.062, 0.0], [-1.67, 1.011, -0.355], [-0.343, 2.684, -1.612], [0.014, -0.023, -0.003], [-0.029, 0.133, -0.01], [0.004, 0.005, -0.007], [0.013, 0.029, 0.031]]}

# O/C(=C\Oc1ccccc1)C[C@H]1CO1

Energy above the relaxed shape: 10.285 eV

{"atoms": ["O", "C", "C", "O", "C", "C", "C", "C", "C", "C", "C", "C", "C", "O", "H", "H", "H", "H", "H", "H", "H", "H", "H", "H", "H", "H"],
 "positions": [[-2.731, 0.159, 1.078], [-1.492, -0.263, 1.36], [-0.384, 0.403, 0.746], [-0.644, 1.45, 0.236], [0.328, 1.548, -1.061], [0.887, 0.541, -1.643], [1.444, 0.824, -2.914], [1.548, 1.968, -3.454], [1.058, 2.888, -2.756], [0.333, 2.771, -1.439], [-1.29, -1.467, 2.272], [-0.123, -2.029, 2.356], [0.291, -3.466, 2.461], [0.69, -2.678, 1.405], [-2.587, 1.016, 0.452], [0.578, -0.055, 0.882], [0.549, -0.551, -1.27], [1.958, -0.209, -3.442], [2.265, 2.157, -4.367], [1.276, 3.917, -3.259], [0.135, 3.843, -1.212], [-2.114, -2.222, 1.675], [-2.202, -1.28, 2.806], [0.53, -1.299, 3.171], [-0.78, -4.088, 2.311], [0.892, -3.902, 3.574]],
 "forces": [[-0.537, 2.817, -1.513], [5.322, 0.584, -1.756], [-2.532, -10.963, 7.807], [1.562, 8.38, -7.622], [-5.157, 1.223, 6.325], [0.116, -6.073, -2.273], [1.882, -12.298, 1.792], [5.084, 0.006, -7.12], [-3.257, 9.66, 4.05], [3.071, 6.886, -6.682], [-12.579, 2.323, -6.922], [10.048, -1.327, 6.682], [-3.978, -1.998, 4.296], [0.419, 0.152, -1.216], [-0.456, -2.89, 2.102], [0.649, 0.357, 0.042], [1.359, 2.487, -0.98], [-1.545, 3.025, 1.34], [-1.98, -0.407, 1.675], [-0.965, -1.22, 1.689], [-0.728, -1.685, 1.244], [2.092, 0.71, 0.408], [0.766, -0.269, 3.118], [-0.903, -1.969, -2.367], [3.291, 0.961, -0.073], [-1.045, 1.53, -4.046]]}

# CC(=O)NC1=C[C@H](Oc2ccccc2)C1

Energy above the relaxed shape: 2.872 eV

{"atoms": ["C", "C", "O", "N", "C", "C", "C", "O", "C", "C", "C", "C", "C", "C", "C", "H", "H", "H", "H", "H", "H", "H", "H", "H", "H", "H", "H", "H"],
 "positions": [[-0.246, -5.453, -0.846], [0.046, -4.268, -0.014], [-0.144, -4.225, 1.179], [0.106, -3.043, -0.649], [0.292, -1.778, -0.076], [0.267, -1.405, 1.237], [0.621, 0.055, 0.751], [-0.446, 0.957, 1.141], [-0.322, 2.166, 0.71], [0.678, 2.658, -0.154], [0.67, 4.054, -0.453], [-0.23, 4.862, -0.181], [-1.406, 4.346, 0.572], [-1.323, 3.14, 1.1], [0.55, -0.498, -0.769], [0.264, -5.332, -1.865], [0.341, -6.229, -0.412], [-1.164, -5.701, -0.963], [0.202, -3.035, -1.634], [0.176, -1.834, 2.119], [1.499, 0.46, 1.093], [1.495, 2.097, -0.436], [1.471, 4.388, -1.147], [-0.332, 5.825, -0.489], [-2.184, 5.153, 0.902], [-2.208, 2.683, 1.681], [-0.222, -0.047, -1.281], [1.539, -0.354, -1.218]],
 "forces": [[8.154, 1.376, -1.74], [-2.684, 2.403, 0.638], [0.798, -0.971, 1.152], [0.932, 0.541, -1.061], [-0.674, -2.312, 1.942], [1.309, 3.773, -6.329], [-3.589, -2.22, 0.2], [0.247, -2.624, 0.457], [0.779, 4.274, -1.848], [-2.082, 0.966, 2.049], [7.026, -5.122, -3.666], [-8.41, 1.884, 3.678], [0.926, 4.799, -0.135], [-2.208, -4.305, 1.271], [2.333, 0.43, 2.921], [-0.966, -0.059, 1.103], [-0.014, -0.937, 0.452], [-6.062, -1.281, -0.396], [0.086, -0.222, -0.846], [-0.455, -1.884, 3.712], [2.309, 0.9, 0.499], [1.412, -1.16, -0.703], [-0.264, -0.274, 0.724], [0.283, 2.565, -0.937], [1.24, -1.966, -0.749], [1.539, 0.905, -0.678], [-1.605, 0.826, -1.325], [-0.362, -0.307, -0.383]]}

# CC(C)[SiH2]OCS

Energy above the relaxed shape: 0.230 eV

{"atoms": ["C", "C", "C", "Si", "O", "C", "S", "H", "H", "H", "H", "H", "H", "H", "H", "H", "H", "H", "H"],
 "positions": [[-0.985, 1.704, 0.556], [-0.556, 0.983, -0.722], [-1.662, 1.028, -1.78], [-0.061, -0.776, -0.38], [1.133, -0.743, 0.755], [1.774, -1.956, 1.184], [2.938, -1.547, 2.535], [-1.876, 1.239, 0.981], [-0.202, 1.684, 1.312], [-1.229, 2.747, 0.344], [0.332, 1.483, -1.125], [-2.565, 0.534, -1.419], [-1.926, 2.061, -2.014], [-1.363, 0.543, -2.71], [-1.211, -1.56, 0.133], [0.432, -1.45, -1.605], [0.999, -2.565, 1.724], [2.225, -2.463, 0.444], [3.844, -0.994, 1.722]],
 "forces": [[-0.008, 0.002, -0.021], [-0.016, 0.004, -0.028], [0.001, 0.024, 0.013], [0.008, -0.01, -0.003], [0.548, -0.746, -0.211], [-2.803, 2.453, 4.217], [-0.119, -0.241, -0.654], [0.005, -0.001, 0.005], [0.013, 0.0, 0.016], [-0.008, 0.0, 0.004], [-0.001, -0.003, 0.007], [-0.002, -0.004, -0.003], [-0.001, -0.011, 0.001], [0.0, -0.002, -0.004], [-0.011, 0.005, -0.007], [-0.01, -0.003, -0.017], [0.76, 0.165, -0.709], [1.566, -1.675, -2.699], [0.077, 0.039, 0.093]]}